Conformers (calculated, isolated molecules, atoms numbered as in the SMILES, hydrogens last, from a machine-learned potential, ±0.4 kJ/mol)

**CNc1nnc(Br)nc1C(=O)n1ncnn1**

conformer: shape | energy above the lowest (kJ/mol)
1: C1-N2-C3-N4 0°; N8-C9-C10-O11 157°; C9-C10-N12-N13 153°; hydrogen bond N2-H···O11 2.02 Å | 0.00
2: C1-N2-C3-N4 0°; N8-C9-C10-O11 158°; C9-C10-N12-N13 -37°; hydrogen bond N2-H···O11 2.02 Å | 0.92

**CNc1nnc(C(=O)Nc2nc(C)cnc2/C=N/O)c2[nH]nnc12**

1: C1-N2-C3-N4 3°; N5-C6-C7-O8 -180°; C6-C7-N9-C10 179°; C7-N9-C10-N11 1°; N15-C16-C17-N18 -180°; hydrogen bond N9-H···N18 1.89 Å | 0.00
2: C1-N2-C3-N4 2°; N5-C6-C7-O8 -180°; C6-C7-N9-C10 180°; C7-N9-C10-N11 0°; N15-C16-C17-N18 -180°; hydrogen bond N9-H···N18 1.89 Å | 1.96
3: C1-N2-C3-N4 178°; N5-C6-C7-O8 180°; C6-C7-N9-C10 -180°; C7-N9-C10-N11 2°; N15-C16-C17-N18 179°; hydrogen bond N9-H···N18 1.89 Å | 5.79
4: C1-N2-C3-N4 1°; N5-C6-C7-O8 -176°; C6-C7-N9-C10 -174°; C7-N9-C10-N11 135°; N15-C16-C17-N18 153° | 16.01

**CNc1nnc(C(C)(C)C)c(C(=O)OC)c1C(C)(C)C**

1: C1-N2-C3-N4 -12°; N5-C6-C7-C8 134°; C6-C11-C12-O13 -79°; C11-C12-O14-C15 -178°; C11-C16-C17-C18 -10° | 0.00
2: C1-N2-C3-N4 -12°; N5-C6-C7-C8 -18°; C6-C11-C12-O13 80°; C11-C12-O14-C15 178°; C11-C16-C17-C18 -116° | 0.87
3: C1-N2-C3-N4 12°; N5-C6-C7-C8 -140°; C6-C11-C12-O13 -99°; C11-C12-O14-C15 180°; C11-C16-C17-C18 -106° | 2.77
4: C1-N2-C3-N4 -10°; N5-C6-C7-C8 96°; C6-C11-C12-O13 -98°; C11-C12-O14-C15 180°; C11-C16-C17-C18 134° | 6.79

**CNc1nnc(C(C)C)nc1Cc1ccc([N+](=O)[O-])cc1Cl**

1: C1-N2-C3-N4 9°; N5-C6-C7-C8 -116°; N10-C11-C12-C13 106°; C11-C12-C13-C14 -59°; C15-C16-N17-O18 179° | 0.00
2: C1-N2-C3-N4 11°; N5-C6-C7-C8 -120°; N10-C11-C12-C13 -6°; C11-C12-C13-C14 105°; C15-C16-N17-O18 -179° | 1.81
3: C1-N2-C3-N4 -10°; N5-C6-C7-C8 74°; N10-C11-C12-C13 98°; C11-C12-C13-C14 -60°; C15-C16-N17-O18 180° | 2.96
4: C1-N2-C3-N4 9°; N5-C6-C7-C8 -67°; N10-C11-C12-C13 -96°; C11-C12-C13-C14 61°; C15-C16-N17-O18 180° | 3.06
5: C1-N2-C3-N4 -9°; N5-C6-C7-C8 50°; N10-C11-C12-C13 94°; C11-C12-C13-C14 -62°; C15-C16-N17-O18 -180° | 3.20